Computed conformers (isolated molecules, atoms numbered as in the SMILES, hydrogens last, machine-learned potential, ±0.1 kcal/mol)

COc1nc(CCCn2cccc2)cc2ccccc12

conformer	shape	energy above the lowest (kcal/mol)
1	C1-O2-C3-N4 1°; N4-C5-C6-C7 58°; C5-C6-C7-C8 61°; C6-C7-C8-N9 57°; C7-C8-N9-C10 62°	0.00
2	C1-O2-C3-N4 -1°; N4-C5-C6-C7 58°; C5-C6-C7-C8 81°; C6-C7-C8-N9 -56°; C7-C8-N9-C10 118°	0.83
3	C1-O2-C3-N4 0°; N4-C5-C6-C7 83°; C5-C6-C7-C8 -69°; C6-C7-C8-N9 -68°; C7-C8-N9-C10 90°	1.07
4	C1-O2-C3-N4 0°; N4-C5-C6-C7 66°; C5-C6-C7-C8 -178°; C6-C7-C8-N9 -57°; C7-C8-N9-C10 106°	1.26
5	C1-O2-C3-N4 0°; N4-C5-C6-C7 66°; C5-C6-C7-C8 -174°; C6-C7-C8-N9 60°; C7-C8-N9-C10 68°	1.67

S[C@@H]1C[C@@H]1/C=C/c1ccc(Cl)cc1

conformer	shape	energy above the lowest (kcal/mol)
1	H14-S1-C2-C3 139°; C3-C4-C5-C6 150°; C5-C6-C7-C8 3°	0.00
2	H14-S1-C2-C3 -72°; C3-C4-C5-C6 148°; C5-C6-C7-C8 -174°	0.57
3	H14-S1-C2-C3 145°; C3-C4-C5-C6 29°; C5-C6-C7-C8 21°	1.73
4	H14-S1-C2-C3 54°; C3-C4-C5-C6 16°; C5-C6-C7-C8 -172°	2.58